Calculated conformers (isolated molecules, atoms numbered as in the SMILES, hydrogens last, ±0.004 eV)

F[C@H]1CC[C@](F)(CNCCc2ccnc(Br)n2)C1

conformer	shape	energy above the lowest (eV)
1	C4-C5-C7-N8 59°; C5-C7-N8-C9 179°; C7-N8-C9-C10 70°; N8-C9-C10-C11 47°; C9-C10-C11-C12 75°	0.000
2	C4-C5-C7-N8 -61°; C5-C7-N8-C9 -174°; C7-N8-C9-C10 -173°; N8-C9-C10-C11 76°; C9-C10-C11-C12 126°; hydrogen bond N8-H···N17 2.15 Å	0.042
3	C4-C5-C7-N8 59°; C5-C7-N8-C9 -178°; C7-N8-C9-C10 172°; N8-C9-C10-C11 -61°; C9-C10-C11-C12 115°	0.044
4	C4-C5-C7-N8 48°; C5-C7-N8-C9 64°; C7-N8-C9-C10 171°; N8-C9-C10-C11 74°; C9-C10-C11-C12 165°; hydrogen bond N8-H···N17 2.28 Å	0.062
5	C4-C5-C7-N8 -65°; C5-C7-N8-C9 -170°; C7-N8-C9-C10 176°; N8-C9-C10-C11 60°; C9-C10-C11-C12 -120°	0.097

F[C@H]1CC[C@@](F)(CNCCc2ccnc(Br)n2)C1

conformer	shape	energy above the lowest (eV)
1	C4-C5-C7-N8 -55°; C5-C7-N8-C9 178°; C7-N8-C9-C10 -77°; N8-C9-C10-C11 -58°; C9-C10-C11-C12 115°	0.000
2	C4-C5-C7-N8 57°; C5-C7-N8-C9 -109°; C7-N8-C9-C10 160°; N8-C9-C10-C11 -70°; C9-C10-C11-C12 101°	0.001
3	C4-C5-C7-N8 -54°; C5-C7-N8-C9 177°; C7-N8-C9-C10 -95°; N8-C9-C10-C11 64°; C9-C10-C11-C12 -107°	0.012
4	C4-C5-C7-N8 -58°; C5-C7-N8-C9 176°; C7-N8-C9-C10 59°; N8-C9-C10-C11 56°; C9-C10-C11-C12 85°	0.036
5	C4-C5-C7-N8 -58°; C5-C7-N8-C9 -177°; C7-N8-C9-C10 -81°; N8-C9-C10-C11 177°; C9-C10-C11-C12 103°	0.050

FC(F)(F)O[C@@H]1CC[C@@H](F)CC1

conformer	shape	energy above the lowest (eV)
1	F1-C2-O5-C6 58°; C2-O5-C6-C7 -102°; O5 on C6 axial; F10 on C9 axial	0.000
2	F1-C2-O5-C6 63°; C2-O5-C6-C7 -135°; O5 on C6 equatorial; F10 on C9 equatorial	0.037
3	F1-C2-O5-C6 -167°; C2-O5-C6-C7 87°; O5 on C6 equatorial; F10 on C9 equatorial	0.162
4	F1-C2-O5-C6 -178°; C2-O5-C6-C7 -135°	0.248

F[C@H]1CC[C@H](S)[C@](F)(Sc2ccc3ccccc3c2)C1

conformer	shape	energy above the lowest (eV)
1	C4-C5-S6-H27 -177°; C5-C7-S9-C10 -166°; C7-S9-C10-C11 109°; F1 on C2 equatorial; S6 on C5 equatorial; F8 on C7 equatorial; S9 on C7 axial	0.000
2	C4-C5-S6-H27 -177°; C5-C7-S9-C10 52°; C7-S9-C10-C11 67°; F1 on C2 axial; S6 on C5 axial; F8 on C7 axial; S9 on C7 equatorial	0.040
3	C4-C5-S6-H27 50°; C5-C7-S9-C10 -167°; C7-S9-C10-C11 -66°; F1 on C2 equatorial; S6 on C5 equatorial; F8 on C7 equatorial; S9 on C7 axial	0.062
4	C4-C5-S6-H27 174°; C5-C7-S9-C10 -177°; C7-S9-C10-C11 -67°; F1 on C2 axial; S6 on C5 axial; F8 on C7 axial; S9 on C7 equatorial	0.077
5	C4-C5-S6-H27 -62°; C5-C7-S9-C10 48°; C7-S9-C10-C11 71°; F1 on C2 axial; S6 on C5 axial; F8 on C7 axial; S9 on C7 equatorial	0.108

F[C@H]1CC[C@H]2[C@H]3CCOCC[C@@H]3[C@H]21

conformer	shape	energy above the lowest (eV)
1	differs in other angles	0.000
2	differs in other angles	0.008
3	differs in other angles	0.038

F[C@H]1CC[C@H]2CCCCC[C@H]2C1

conformer	shape	energy above the lowest (eV)
1	F1 on C2 axial; C6 on C5 equatorial; C10 on C11 axial	0.000
2	F1 on C2 axial; C6 on C5 equatorial; C10 on C11 axial	0.088
3	differs in other angles	0.151
4	differs in other angles	0.226
5	differs in other angles	0.269